Electron affinities of radicals (calculated, isolated molecules, 298.15 K, machine-learned potential, ±1.7 kJ/mol)

radical: anion, electron affinity (kJ/mol)
[C]#CC=NN: [C-]#CC=NN, 305
C#CC=N[NH]: C#CC=N[NH-], 176
CC#CC=N[NH]: CC#CC=N[NH-], 154